A distorted molecule, calculated positions (Å) and forces (eV/Å, ±0.009). Atoms in the order of the SMILES, hydrogens last

**C[Si](C)(C)CC(=N)OCc1ccc(F)cc1**

Energy above the relaxed shape: 0.686 eV

atom x y z Fx Fy Fz
C1 1.392 -1.257 -0.909 -0.018 0.016 -0.006
Si2 -0.310 -2.009 -0.781 0.019 0.023 0.002
C3 -1.547 -0.952 -1.689 0.009 -0.003 -0.007
C4 -0.327 -3.746 -1.465 -0.039 -0.007 0.008
C5 -0.778 -2.125 1.056 0.016 -0.004 -0.008
C6 -0.478 -0.863 1.788 -0.027 0.042 -0.006
N7 0.505 -0.605 2.554 0.005 -0.006 -0.003
O8 -1.394 0.086 1.489 0.021 -0.060 0.016
C9 -1.110 1.419 1.952 -0.229 0.027 -0.061
C10 -0.187 2.123 1.001 1.799 -0.438 1.540
C11 -0.687 2.625 -0.201 0.469 -0.002 0.186
C12 0.151 3.234 -1.127 0.000 0.014 -0.027
C13 1.497 3.337 -0.820 -0.200 -0.198 0.320
F14 2.316 3.925 -1.708 0.025 -0.025 0.070
C15 2.027 2.861 0.364 -0.275 -1.155 2.197
C16 1.220 2.199 1.385 -4.005 4.221 -9.717
H17 2.131 -1.842 -0.358 0.012 -0.011 0.005
H18 1.401 -0.244 -0.503 -0.001 -0.005 -0.006
H19 1.717 -1.205 -1.950 -0.007 -0.002 0.007
H20 -1.324 -0.932 -2.757 0.004 0.000 -0.001
H21 -1.522 0.071 -1.317 -0.005 0.001 0.002
H22 -2.562 -1.332 -1.565 -0.010 -0.005 0.003
H23 -1.314 -4.199 -1.356 0.020 0.004 -0.006
H24 0.392 -4.386 -0.951 0.013 -0.004 0.005
H25 -0.076 -3.749 -2.526 0.002 0.000 -0.004
H26 -1.845 -2.346 1.125 -0.020 -0.002 0.003
H27 -0.228 -2.950 1.510 0.001 -0.008 -0.002
H28 1.075 -1.436 2.668 0.001 -0.003 0.005
H29 -2.083 1.905 1.977 -0.036 -0.016 0.032
H30 -0.690 1.373 2.954 -0.019 -0.001 -0.018
H31 -1.743 2.535 -0.417 -0.009 -0.027 0.056
H32 -0.219 3.627 -2.062 -0.001 -0.001 0.002
H33 3.085 2.967 0.557 0.105 0.110 -0.188
H34 1.563 1.841 2.197 2.378 -2.476 5.599